Acidities (computed, gas phase, 298.15 K, machine-learned potential, ±0.02 eV):

COCC(O)C(O)C(N)=O

ion formed	atom	deprotonation enthalpy (eV)
COCC(O)C(O)C([NH-])=O	N	15.145
COCC(O)C([O-])C(N)=O	O	15.259
COCC(O)[C-](O)C(N)=O	C	16.027

COCC(O)C(O)CCCO

ion formed	atom	deprotonation enthalpy (eV)
COCC(O)C([O-])CCCO	O	15.068
COCC([O-])C(O)CCCO	O	15.320

COc1ccc(C(O)C(C)O)cc1

ion formed	atom	deprotonation enthalpy (eV)
COc1ccc(C([O-])C(C)O)cc1	O	15.505
COc1ccc(C(O)C(C)[O-])cc1	O	15.544